Relaxed molecules, calculated positions (Å). Atoms in the order of the SMILES, hydrogens last

Positions:
O1 -2.589 -1.885 0.475
C2 -2.212 -0.996 -0.254
C3 -1.300 -1.212 -1.439
C4 0.030 -0.555 -1.164
C5 0.321 0.713 -1.666
C6 1.528 1.331 -1.372
C7 2.434 0.662 -0.565
N8 3.715 1.307 -0.254
O9 4.505 0.689 0.444
O10 3.913 2.422 -0.713
C11 2.175 -0.596 -0.044
C12 0.962 -1.198 -0.349
N13 -2.609 0.350 -0.079
C14 -2.575 0.808 1.117
Si15 -1.973 -0.088 2.685
H16 -1.185 -2.283 -1.583
H17 -1.761 -0.770 -2.321
H18 -0.402 1.218 -2.291
H19 1.774 2.309 -1.756
H20 2.910 -1.080 0.578
H21 0.738 -2.179 0.049
H22 -2.943 1.830 1.224
H23 -1.544 0.988 3.600
H24 -3.082 -0.830 3.302
H25 -0.827 -0.957 2.376

Bonds of each atom but hydrogen, with their lengths:
O1: C2 1.210
C2: O1 1.210, C3 1.511, N13 1.414
C3: C2 1.511, C4 1.509, H16 1.087, H17 1.089
C4: C3 1.509, C5 1.394, C12 1.395
C5: C4 1.394, C6 1.388, H18 1.081
C6: C5 1.388, C7 1.386, H19 1.079
C7: C6 1.386, N8 1.468, C11 1.386
N8: C7 1.468, O9 1.222, O10 1.222
O9: N8 1.222
O10: N8 1.222
C11: C7 1.386, C12 1.388, H20 1.078
C12: C4 1.395, C11 1.388, H21 1.082
N13: C2 1.414, C14 1.281
C14: N13 1.281, Si15 1.904, H22 1.091
Si15: C14 1.904, H23 1.476, H24 1.470, H25 1.471

Double bonds: O1=C2, N8=O9, N13=C14
Aromatic bonds: C4:C5, C4:C12, C5:C6, C6:C7, C7:C11, C11:C12

SMILES: O=C(Cc1ccc([N+](=O)[O-])cc1)/N=C\[SiH3]


Positions:
C1 1.517 -2.539 -0.930
S2 -0.178 -3.069 -0.623
O3 -0.273 -3.494 0.794
C4 -0.814 -1.331 -0.735
O5 -0.792 -0.771 -1.796
C6 -1.353 -0.778 0.554
C7 -1.408 0.734 0.515
C8 -0.035 1.328 0.413
O9 0.985 0.674 0.389
C10 0.030 2.861 0.339
N11 1.283 3.328 0.203
O12 -0.982 3.531 0.403
H13 2.128 -3.437 -0.915
H14 1.817 -1.850 -0.144
H15 1.553 -2.063 -1.908
H16 -0.740 -1.159 1.370
H17 -2.348 -1.207 0.699
H18 -1.886 1.145 1.406
H19 -1.992 1.103 -0.329
H20 2.047 2.677 0.162
H21 1.439 4.316 0.137

Bonds of each atom but hydrogen, with their lengths:
C1: S2 1.802, H13 1.086, H14 1.087, H15 1.088
S2: C1 1.802, O3 1.482, C4 1.854
O3: S2 1.482
C4: S2 1.854, O5 1.200, C6 1.503
O5: C4 1.200
C6: C4 1.503, C7 1.514, H16 1.089, H17 1.093
C7: C6 1.514, C8 1.499, H18 1.091, H19 1.091
C8: C7 1.499, O9 1.212, C10 1.536
O9: C8 1.212
C10: C8 1.536, N11 1.344, O12 1.215
N11: C10 1.344, H20 1.005, H21 1.002
O12: C10 1.215

Double bonds: S2=O3, C4=O5, C8=O9, C10=O12

SMILES: C[S@@](=O)C(=O)CCC(=O)C(N)=O


Positions:
F1 -1.344 -1.153 -4.337
C2 -0.964 -1.511 -3.103
F3 0.349 -1.780 -3.164
F4 -1.586 -2.665 -2.819
C5 -1.282 -0.446 -2.092
C6 -0.508 0.870 -2.359
C7 0.333 1.098 -1.101
C8 -0.489 0.431 0.009
C9 0.228 0.323 1.328
C10 0.519 1.495 2.033
C11 1.193 1.455 3.245
C12 1.592 0.234 3.781
C13 1.305 -0.938 3.094
C14 0.628 -0.894 1.877
C15 -0.907 -0.874 -0.664
H16 -2.356 -0.281 -2.171
H17 -1.216 1.685 -2.497
H18 0.098 0.811 -3.262
H19 0.535 2.151 -0.911
H20 1.292 0.583 -1.180
H21 -1.390 1.037 0.163
H22 0.208 2.449 1.625
H23 1.406 2.375 3.773
H24 2.115 0.197 4.725
H25 1.605 -1.893 3.503
H26 0.406 -1.819 1.366
H27 -0.051 -1.550 -0.704
H28 -1.719 -1.390 -0.155

Bonds of each atom but hydrogen, with their lengths:
F1: C2 1.340
C2: F1 1.340, F3 1.342, F4 1.341, C5 1.502
F3: C2 1.342
F4: C2 1.341
C5: C2 1.502, C6 1.550, C15 1.537, H16 1.089
C6: C5 1.550, C7 1.530, H17 1.088, H18 1.089
C7: C6 1.530, C8 1.534, H19 1.089, H20 1.091
C8: C7 1.534, C9 1.505, C15 1.527, H21 1.097
C9: C8 1.505, C10 1.398, C14 1.394
C10: C9 1.398, C11 1.387, H22 1.083
C11: C10 1.387, C12 1.392, H23 1.082
C12: C11 1.392, C13 1.388, H24 1.080
C13: C12 1.388, C14 1.393, H25 1.081
C14: C9 1.394, C13 1.393, H26 1.080
C15: C5 1.537, C8 1.527, H27 1.091, H28 1.088

Aromatic bonds: C9:C10, C9:C14, C10:C11, C11:C12, C12:C13, C13:C14

SMILES: FC(F)(F)[C@@H]1CC[C@H](c2ccccc2)C1